Calculated forces (±0.009 eV/Å), one bond to hydrogen stretched or pressed. Atoms in the order of the SMILES, hydrogens last

molecule	bond	relaxed length (Å)	length (Å)	force on H, away from its neighbour (eV/Å)	energy above the relaxed shape (eV)
OC(O)(CC1CC1)C1CCC1	C10–H24	1.09	0.96	6.44	0.37
CN(C)[C@H]1C(=O)N[C@@H]1c1ccncc1	C11–H25	1.08	1.30	-4.13	0.55
CO[P@](=O)(O)OP(=O)(O)O	O10–H16	0.96	0.88	5.33	0.19
NC(=O)c1cccnc1-c1ccc(N)cc1	N1–H18	1.01	1.30	-5.72	1.17